Calculated bond dissociation enthalpies (gas phase, 298.15 K, some bonds left out, ±0.5 kcal/mol)

Nc1ccc(C=CS)cc1

bond: radicals formed | bond dissociation enthalpy (kcal/mol)
- S-H: Nc1ccc(C=C[S])cc1 + [H] | 75.0
- C-S: [CH]=Cc1ccc(N)cc1 + [SH] | 86.4
- N-H: [NH]c1ccc(C=CS)cc1 + [H] | 88.0
- C-H: Nc1ccc([C]=CS)cc1 + [H] | 102.3
- C-H: Nc1ccc(C=[C]S)cc1 + [H] | 103.7
- C-N: [NH2] + SC=Cc1cc[c]cc1 | 104.5
- C-H: Nc1c[c]c(C=CS)cc1 + [H] | 110.3
- C-H: Nc1[c]cc(C=CS)cc1 + [H] | 113.1
- C-C: Nc1cc[c]cc1 + [CH]=CS | 117.5

CC(C)(C)c1conn1

- C-C: [CH3] + C[C](C)c1conn1 | 78.2
- C-H: [CH2]C(C)(C)c1conn1 + [H] | 102.9
- C-C: C[C](C)C + [c]1conn1 | 111.4

C=CC(C#CC)OC(C)=N

- C-O: C=C[CH]C#CC + CC(=N)[O] | 55.7
- C-H: C=C[C](C#CC)OC(C)=N + [H] | 79.0
- C-C: [CH]=C + CC#C[CH]OC(C)=N | 87.4
- C-H: [CH2]C#CC(C=C)OC(C)=N + [H] | 91.3
- C-C: C=CC(C#CC)O[C]=N + [CH3] | 94.9
- C-H: [CH2]C(=N)OC(C#CC)C=C + [H] | 96.7
- N-H: C=CC(C#CC)OC(C)=[N] + [H] | 98.2
- C-O: C=CC([O])C#CC + C[C]=N | 98.4
- C-C: C=C[CH]OC(C)=N + [C]#CC | 105.0
- C-H: C=[C]C(C#CC)OC(C)=N + [H] | 110.4
- C-H: [CH]=CC(C#CC)OC(C)=N + [H] | 111.7
- C-C: [C]#CC(C=C)OC(C)=N + [CH3] | 126.0